Proton affinities (calculated, isolated molecules, 298.15 K, from a machine-learned potential, ±3 kJ/mol)

O=C(OCS)c1cccc(CO)c1:

ion formed,atom,proton affinity (kJ/mol)
OCc1cccc(C(=[OH+])OCS)c1,O,856.0
O=C(OC[SH2+])c1cccc(CO)c1,S,795.5
O=C(OCS)c1cccc(C[OH2+])c1,O,791.1
O=C([OH+]CS)c1cccc(CO)c1,O,768.0

Nc1ccc(COP(=O)(O)OP(=O)(O)O)cc1:

ion formed,atom,proton affinity (kJ/mol)
Nc1ccc(COP(O)(=[OH+])OP(=O)(O)O)cc1,O,908.3
[NH3+]c1ccc(COP(=O)(O)OP(=O)(O)O)cc1,N,899.0
Nc1ccc(COP(=O)(O)[OH+]P(=O)(O)O)cc1,O,766.3